Reaction enthalpies from bond strengths (calculated, isolated molecules, 298.15 K, bond dissociation enthalpies in kJ/mol, ±2 kJ/mol)

O=Cc1cscc1O + chloromethane, CCl → CC(=O)c1cscc1O + hydrogen chloride, Cl: ΔH -62.7 kJ/mol
  broken: C-H in O=Cc1cscc1O 388.0, C-Cl in chloromethane, CCl 349.7
  formed: C-C in CC(=O)c1cscc1O 369.3, H-Cl in hydrogen chloride, Cl 431.1